Calculated conformers (isolated molecules, atoms numbered as in the SMILES, hydrogens last, ±0.1 kcal/mol)

CC(=O)N[C@H](C#N)Cc1ccc(C(F)(F)F)cc1

conformer: shape | energy above the lowest (kcal/mol)
1: C1-C2-N4-C5 -174°; C2-N4-C5-C6 -162°; N4-C5-C8-C9 53°; C5-C8-C9-C10 -95°; C11-C12-C13-F14 34° | 0.00
2: C1-C2-N4-C5 -177°; C2-N4-C5-C6 -158°; N4-C5-C8-C9 55°; C5-C8-C9-C10 -94°; C11-C12-C13-F14 113° | 0.07
3: C1-C2-N4-C5 179°; C2-N4-C5-C6 -157°; N4-C5-C8-C9 -170°; C5-C8-C9-C10 84°; C11-C12-C13-F14 -32° | 0.47
4: C1-C2-N4-C5 -178°; C2-N4-C5-C6 -157°; N4-C5-C8-C9 -169°; C5-C8-C9-C10 -96°; C11-C12-C13-F14 -152° | 0.51
5: C1-C2-N4-C5 -179°; C2-N4-C5-C6 -129°; N4-C5-C8-C9 -58°; C5-C8-C9-C10 -72°; C11-C12-C13-F14 -44° | 1.31

CC(=O)N[C@H](C#N)Cc1ccc(Cl)cc1

1: C1-C2-N4-C5 -172°; C2-N4-C5-C6 -161°; N4-C5-C8-C9 53°; C5-C8-C9-C10 -95° | 0.00
2: C1-C2-N4-C5 -177°; C2-N4-C5-C6 -158°; N4-C5-C8-C9 54°; C5-C8-C9-C10 84° | 0.04
3: C1-C2-N4-C5 -179°; C2-N4-C5-C6 -157°; N4-C5-C8-C9 -170°; C5-C8-C9-C10 83° | 0.55
4: C1-C2-N4-C5 179°; C2-N4-C5-C6 -156°; N4-C5-C8-C9 -170°; C5-C8-C9-C10 -94° | 0.55
5: C1-C2-N4-C5 -177°; C2-N4-C5-C6 -124°; N4-C5-C8-C9 -53°; C5-C8-C9-C10 121° | 1.37

CC(=O)NC[C@H](C#N)C(C)(C)C

1: C1-C2-N4-C5 173°; C2-N4-C5-C6 -77°; N4-C5-C6-C7 -60°; C5-C6-C9-C10 -179° | 0.00
2: C1-C2-N4-C5 176°; C2-N4-C5-C6 113°; N4-C5-C6-C7 52°; C5-C6-C9-C10 -55° | 1.03
3: C1-C2-N4-C5 178°; C2-N4-C5-C6 73°; N4-C5-C6-C7 -159°; C5-C6-C9-C10 -176° | 3.49

CC(=O)NC[C@H](C#N)C1CC1

1: C1-C2-N4-C5 178°; C2-N4-C5-C6 -75°; N4-C5-C6-C7 -61°; C5-C6-C9-C10 -151° | 0.00
2: C1-C2-N4-C5 175°; C2-N4-C5-C6 -76°; N4-C5-C6-C7 -59°; C5-C6-C9-C10 82° | 0.13
3: C1-C2-N4-C5 -179°; C2-N4-C5-C6 101°; N4-C5-C6-C7 58°; C5-C6-C9-C10 -154° | 1.00
4: C1-C2-N4-C5 -177°; C2-N4-C5-C6 70°; N4-C5-C6-C7 180°; C5-C6-C9-C10 -160° | 1.68

CC(=O)NC[C@H](C#N)[C@@H]1CO1

1: C1-C2-N4-C5 177°; C2-N4-C5-C6 -72°; N4-C5-C6-C7 -60°; C5-C6-C9-C10 137° | 0.00
2: C1-C2-N4-C5 180°; C2-N4-C5-C6 72°; N4-C5-C6-C7 178°; C5-C6-C9-C10 129° | 0.98
3: C1-C2-N4-C5 173°; C2-N4-C5-C6 -73°; N4-C5-C6-C7 -59°; C5-C6-C9-C10 -87° | 1.21
4: C1-C2-N4-C5 -176°; C2-N4-C5-C6 79°; N4-C5-C6-C7 -169°; C5-C6-C9-C10 53° | 1.29
5: C1-C2-N4-C5 179°; C2-N4-C5-C6 96°; N4-C5-C6-C7 58°; C5-C6-C9-C10 -89° | 1.36

CC(=O)NC[C@H](C#N)C=O

1: C1-C2-N4-C5 -176°; C2-N4-C5-C6 72°; N4-C5-C6-C7 -173°; C5-C6-C9-O10 -2° | 0.00
2: C1-C2-N4-C5 179°; C2-N4-C5-C6 -69°; N4-C5-C6-C7 -58°; C5-C6-C9-O10 -8° | 0.39
3: C1-C2-N4-C5 -173°; C2-N4-C5-C6 85°; N4-C5-C6-C7 60°; C5-C6-C9-O10 118° | 0.67
4: C1-C2-N4-C5 180°; C2-N4-C5-C6 -111°; N4-C5-C6-C7 58°; C5-C6-C9-O10 -5° | 1.43
5: C1-C2-N4-C5 -174°; C2-N4-C5-C6 71°; N4-C5-C6-C7 -174°; C5-C6-C9-O10 -78° | 1.77